A relaxed molecule, calculated positions (Å). Atoms in no particular order

{"atoms": ["C", "O", "C", "H", "O", "C", "H", "N", "N", "C", "H", "C", "C", "C", "C", "H", "C", "H", "H", "F", "C", "H"],
 "positions": [[0.953, -2.028, 0.672], [-0.39, -4.669, -1.275], [0.84, -0.651, 0.798], [-1.473, -0.066, -1.607], [1.072, -4.71, 0.324], [-0.693, -1.981, -1.106], [1.623, -2.599, 1.295], [0.565, 2.265, 1.018], [0.297, -4.126, -0.421], [0.229, 3.57, 0.885], [1.447, -0.16, 1.545], [0.184, -2.675, -0.28], [-0.951, 2.419, -0.592], [-0.032, 0.083, -0.015], [-0.706, 3.729, -0.096], [-1.637, 2.167, -1.38], [-0.162, 1.525, 0.103], [-1.277, -2.519, -1.835], [1.236, 1.921, 1.679], [0.813, 4.462, 1.668], [-0.794, -0.61, -0.967], [-1.147, 4.654, -0.414]]}

SMILES: O=[N+]([O-])c1ccc(-c2ccc(F)[nH]2)cc1